Geometry and vibrations of N[C@@H]1C[C@H](O)CC[C@H]1CO, C7H15NO2 (calculated, isolated molecules, Å, at the energy minimum)

Frequencies (harmonic, cm-1): 75, 148, 156, 227, 245, 263, 270, 309, 323, 357, 393, 442, 474, 511, 521, 599, 711, 782, 865, 884, 922, 941, 962, 1011, 1051, 1066, 1072, 1085, 1106, 1110, 1146, 1150, 1162, 1200, 1236, 1243, 1286, 1298, 1306, 1319, 1347, 1360, 1386, 1388, 1400, 1407, 1431, 1446, 1487, 1487, 1495, 1505, 1517, 1654, 2966, 2975, 3000, 3011, 3019, 3026, 3028, 3071, 3075, 3080, 3083, 3478, 3566, 3661, 3838
Zero-point energy: 142.1 kcal/mol
Entropy at 298.15 K (vibrations below 60 cm^-1 counted as 60): 406.6 J/(mol K)
Rotational constants (GHz): 2.515, 0.832, 0.658

25
C7H15NO2
N -1.1453 0.1923 -2.0787
C -0.4067 -0.2782 -0.8979
C -1.3265 -0.8267 0.1900
C -0.5542 -1.3130 1.3980
O -1.5092 -1.7813 2.3408
C 0.3082 -0.1951 1.9547
C 1.2461 0.3404 0.8791
C 0.4947 0.8341 -0.3570
C 1.4935 1.3288 -1.3984
O 0.9049 2.0246 -2.4750
H -1.6454 -0.5796 -2.5018
H -1.8501 0.8610 -1.7864
H 0.2480 -1.0857 -1.2448
H -1.9323 -1.6432 -0.2079
H -2.0133 -0.0390 0.5155
H 0.0971 -2.1417 1.0895
H -1.0388 -2.0755 3.1234
H 0.8804 -0.5566 2.8126
H -0.3505 0.6003 2.3120
H 1.9413 -0.4504 0.5770
H 1.8540 1.1511 1.2827
H -0.1415 1.6807 -0.0700
H 2.1920 2.0202 -0.9256
H 2.0777 0.4703 -1.7582
H 0.1757 1.4621 -2.7737